# Reaction thermochemistry, calculated (gas phase, 298.15 K, ±0.9 kcal/mol)

reaction,ΔH (kcal/mol)
COC(O)c1cccc(C=CCc2ccccc2)c1 -> O=Cc1cccc(C=CCc2ccccc2)c1 + CO (methanol),7.8
O=Cc1cc(C=CCc2ccccc2)ccc1Cl + Cl (hydrogen chloride) -> O=Cc1cccc(C=CCc2ccccc2)c1 + ClCl (chlorine),27.4
O=Cc1cccc(C=CCc2ccccc2)c1[N+](=O)[O-] + O (water) -> O=Cc1cccc(C=CCc2ccccc2)c1 + O[N+](=O)[O-] (nitric acid),22.7
O=Cc1cccc(CC(Br)Cc2ccccc2)c1 -> O=Cc1cccc(C=CCc2ccccc2)c1 + Br (hydrogen bromide),15.8
O=Cc1ccc([N+](=O)[O-])c(C=CCc2ccccc2)c1 + O (water) -> O=Cc1cccc(C=CCc2ccccc2)c1 + O[N+](=O)[O-] (nitric acid),25.8
OC(O)c1cccc(C=CCc2ccccc2)c1 -> O=Cc1cccc(C=CCc2ccccc2)c1 + O (water),3.0
C=Cc1cccc(C=O)c1 + CCc1ccccc1 (ethylbenzene) -> O=Cc1cccc(C=CCc2ccccc2)c1 + C (methane),-5.6
O=Cc1cccc(CC(Cl)Cc2ccccc2)c1 -> O=Cc1cccc(C=CCc2ccccc2)c1 + Cl (hydrogen chloride),13.8